## Isomers, computed (gas phase, 298.15 K, machine-learned potential, ±0.5 kcal/mol)

### C5H6N2O2

{"isomer": "O=[N+]([O-])C1C=CNC=C1", "delta_h_relative_to_the_lowest_isomer_listed_kcal_per_mol": 0.0}
{"isomer": "O=[N+]([O-])N1C=CC=CC1", "delta_h_relative_to_the_lowest_isomer_listed_kcal_per_mol": 18.7}

### C7H11NO2

{"isomer": "CC(=O)N[C@@H]1CCCC1=O", "delta_h_relative_to_the_lowest_isomer_listed_kcal_per_mol": 0.0}
{"isomer": "CC(C)[C@@H]1C(=O)N[C@H]1C=O", "delta_h_relative_to_the_lowest_isomer_listed_kcal_per_mol": 23.9}
{"isomer": "CC#C[C@@H](O)CNC(C)=O", "delta_h_relative_to_the_lowest_isomer_listed_kcal_per_mol": 41.2}
{"isomer": "CC#CC[C@@](N)(O)C(C)=O", "delta_h_relative_to_the_lowest_isomer_listed_kcal_per_mol": 44.7}
{"isomer": "C#CC[C@@H](N)COC(C)=O", "delta_h_relative_to_the_lowest_isomer_listed_kcal_per_mol": 46.0}

### C17H22N4O2

{"isomer": "CCOCc1ncc2cc([C@@H](O)[C@@H]3C[C@H]4[C@@H]3N[C@H]4C)cnc2n1", "delta_h_relative_to_the_lowest_isomer_listed_kcal_per_mol": 0.0}
{"isomer": "CCOCc1ncc2cc([C@@H](O)[C@@H]3C[C@@H]4[C@H]3N[C@H]4C)cnc2n1", "delta_h_relative_to_the_lowest_isomer_listed_kcal_per_mol": 5.1}

### C10H12N2O

{"isomer": "C=CNC(=O)c1ccc(NC)cc1", "delta_h_relative_to_the_lowest_isomer_listed_kcal_per_mol": 0.0}
{"isomer": "c1ncc2c(n1)[C@@H]1CCOC[C@@H]1C2", "delta_h_relative_to_the_lowest_isomer_listed_kcal_per_mol": 3.2}
{"isomer": "c1cc2c(cn1)N[C@@H]1CCOC[C@H]21", "delta_h_relative_to_the_lowest_isomer_listed_kcal_per_mol": 8.3}
{"isomer": "N#CCCOc1ccccc1CN", "delta_h_relative_to_the_lowest_isomer_listed_kcal_per_mol": 12.3}
{"isomer": "O/N=C/c1ccc2c(n1)CCCC2", "delta_h_relative_to_the_lowest_isomer_listed_kcal_per_mol": 24.1}

### C3H6N4O3

{"isomer": "ONCCOc1nnno1", "delta_h_relative_to_the_lowest_isomer_listed_kcal_per_mol": 0.0}
{"isomer": "[N-]=[N+]=NC[C@@H](O)C[N+](=O)[O-]", "delta_h_relative_to_the_lowest_isomer_listed_kcal_per_mol": 12.0}

### C10H12O2S

{"isomer": "Cc1ccc([C@@H](CS)C(=O)O)cc1", "delta_h_relative_to_the_lowest_isomer_listed_kcal_per_mol": 0.0}
{"isomer": "CC(=O)O[C@@H](CS)c1ccccc1", "delta_h_relative_to_the_lowest_isomer_listed_kcal_per_mol": 7.9}
{"isomer": "Cc1ccc(CC(=O)[C@@H](O)S)cc1", "delta_h_relative_to_the_lowest_isomer_listed_kcal_per_mol": 17.1}
{"isomer": "C[S@@](=O)c1cccc(/C=C/CO)c1", "delta_h_relative_to_the_lowest_isomer_listed_kcal_per_mol": 50.1}